Tautomers, calculated (gas phase, 298.15 K, ±3 kJ/mol):

tautomer A,tautomer B,ΔH (A to B) (kJ/mol),ΔG (A to B) (kJ/mol)
Oc1ccc(Cc2ccccc2)cn1,O=c1ccc(Cc2ccccc2)c[nH]1,3,2
Oc1ccc(Cc2ccccc2)nc1,O=C1C=CC(Cc2ccccc2)=NC1,68,65
Oc1ccc(Cc2ccccc2)nc1,OC1=CNC(=Cc2ccccc2)C=C1,90,89
Oc1ccc(Cc2ccccc2)nc1,O=C1C=CC(=Cc2ccccc2)NC1,69,68
Oc1ccc(Cl)cn1,O=c1ccc(Cl)c[nH]1,10,9